Calculated reaction enthalpies from bond strengths (gas phase, 298.15 K, bond dissociation enthalpies in kJ/mol, from a machine-learned potential, ±2 kJ/mol)

O=NOC1CCCCC1 + ClCl -> O=NOC1CCCC(Cl)C1 + Cl
Broken: C-H in O=NOC1CCCCC1 414.6, Cl-Cl in ClCl 242.0
Formed: C-Cl in O=NOC1CCCC(Cl)C1 356.4, H-Cl in Cl 431.1
ΔH = 656.6 - 787.5 = -130.9 kJ/mol